# Computed electron affinities of radicals (isolated molecules, 298.15 K, from a machine-learned potential, ±0.5 kcal/mol)

radical,anion,electron affinity (kcal/mol)
C1[N]C2NCOC2N1,C1[N-]C2NCOC2N1,32.1
C1NC2[N]COC2N1,C1NC2[N-]COC2N1,34.2
C1[N]C2OCNC2N1,C1[N-]C2OCNC2N1,38.5